## Calculated geometry (gas phase, Å, at the energy minimum)

34
C13H14BN3O3
C -2.830 -0.235 -1.495
O 0.679 2.647 -0.695
H -4.473 0.896 -0.715
C -1.711 -1.018 -1.197
C -2.110 -0.642 1.148
C 0.566 0.653 1.422
C -3.249 0.103 0.855
H 3.660 -1.578 2.063
C 1.596 -1.232 2.525
C 0.474 -0.449 2.271
C -1.372 -1.245 0.135
O 3.096 2.576 -0.602
C -3.601 0.306 -0.473
H 3.107 3.255 -1.277
H -0.531 -1.880 0.374
H 0.999 -1.702 -2.990
N -0.697 -0.788 3.034
N -1.845 -0.834 2.547
H 0.276 0.758 -1.838
B 1.863 2.136 -0.226
H 0.761 3.380 -1.307
C 2.883 0.129 1.016
H 3.817 0.353 0.519
H -0.301 1.276 1.249
N -0.913 -1.572 -2.219
H -1.324 -1.398 -3.126
C 2.796 -0.956 1.879
C 1.772 0.950 0.783
C 0.468 -1.145 -2.223
H -3.833 0.511 1.666
H 0.905 -1.370 -1.250
H -3.090 -0.052 -2.529
H 1.510 -2.053 3.223
O 0.649 0.221 -2.546
SMILES: OCNc1cccc(/N=N\c2cccc(B(O)O)c2)c1